Enthalpies of isomers (calculated, gas phase, 298.15 K, machine-learned potential, ±0.2 kcal/mol):

**C5H13N3O**

isomer: ΔH relative to the lowest isomer listed (kcal/mol)
CN(C)/C(CCN)=N/O: 0.0
CN(C)/C(CCN)=N\O: 3.7

**C13H13ClO2**

C=C/C=C(\COC)C(=O)c1ccc(Cl)cc1: 0.0
C=C/C=C(/COC)C(=O)c1ccc(Cl)cc1: 0.4